Computed geometry (isolated molecules, Å, at the energy minimum):

C=C[C@H](CC)OC/C=C/S(C)(=O)=O, C9H16O3S:

29
C=C[C@H](CC)OC/C=C/S(C)(=O)=O C9H16O3S
O -0.13 -0.31 0.52
H 0.97 0.11 -1.61
C 1.01 1.18 -1.45
H -2.56 -3.24 -0.25
H 1.08 2.49 -4.90
H -0.94 1.50 1.10
H 0.53 0.90 -4.32
C 0.44 -0.86 3.90
H -1.34 -3.05 1.92
C -2.23 -2.26 0.11
C 0.60 1.78 -0.33
H -1.95 -1.65 -0.74
O 2.98 1.49 -3.09
H -1.43 -0.56 2.11
C 0.63 1.96 -4.07
H -0.33 2.39 -3.80
O 1.74 3.51 -2.32
H -0.45 -0.36 4.28
H 0.69 1.19 1.70
C 0.51 -1.26 2.64
H -0.22 -2.89 0.58
H 0.70 2.85 -0.25
C -0.59 -1.09 1.63
C -1.06 -2.41 1.08
C 0.03 1.05 0.83
H 1.41 -1.76 2.27
H -3.08 -1.79 0.61
S 1.75 2.13 -2.72
H 1.25 -1.03 4.60

Rotational constants (GHz): 1.287, 0.278, 0.251

C=C[C@H](CC)OC/C=C\S(C)(=O)=O, C9H16O3S:

29
C=C[C@H](CC)OC/C=C\S(C)(=O)=O C9H16O3S
O -3.99 -0.73 -1.81
H -2.13 -2.29 -2.87
C 0.56 0.18 1.92
H 1.57 -0.37 -2.04
H 2.22 2.75 -0.42
H 0.33 1.40 0.17
C -2.65 -1.52 0.27
O -2.12 0.69 -1.01
C -0.30 -1.33 -2.44
C 2.87 1.91 -0.17
H 0.15 0.68 -1.90
H 0.59 1.07 3.89
O 0.46 -0.59 -0.31
C 2.36 0.77 0.27
H 0.22 -1.96 -3.16
C 0.87 1.33 2.87
H -3.29 -0.97 0.96
H -3.04 -2.51 0.09
H 3.01 -0.06 0.52
H 1.93 1.58 2.86
C 0.53 -0.32 -1.70
S -2.68 -0.61 -1.24
H 1.12 -0.71 2.20
C -1.61 -1.54 -2.30
H -0.50 -0.06 1.97
H 3.93 2.06 -0.29
C 0.89 0.52 0.47
H -1.62 -1.55 0.62
H 0.32 2.22 2.59

Rotational constants (GHz): 1.216, 0.413, 0.352

C=C[C@H](CC)OC/C=C\SC, C9H16OS:

27
C=C[C@H](CC)OC/C=C\SC C9H16OS
C -0.04 0.97 1.83
C -0.44 -1.06 0.68
C 1.33 1.29 1.30
C -0.26 -3.35 -0.40
H 0.81 -2.64 1.35
H -0.04 -4.40 -0.21
H 2.26 3.66 -2.03
H 2.62 2.25 -0.05
H -0.90 -2.92 1.62
H 1.47 2.19 -2.68
C -1.84 -0.79 0.20
H 0.47 -2.98 -1.13
C 1.31 3.16 -2.20
C -2.12 -0.10 -0.90
H -0.81 1.42 1.20
C -0.18 -2.54 0.89
O -0.23 -0.43 1.94
H 0.27 -0.67 -0.05
C 1.60 2.08 0.26
H -1.33 0.32 -1.52
S 0.40 2.98 -0.66
H 0.70 3.78 -2.86
H 2.15 0.82 1.82
H -3.14 0.08 -1.21
H -0.15 1.37 2.84
H -2.63 -1.19 0.82
H -1.25 -3.28 -0.85

Rotational constants (GHz): 1.388, 0.492, 0.447

C=C[C@H](CC)OC/C=C/[SiH3], C8H16OSi:

26
C=C[C@H](CC)OC/C=C/[SiH3] C8H16OSi
H -1.12 -1.82 0.80
H -2.51 0.66 1.90
H -2.58 -3.06 3.34
C 0.45 1.31 -2.06
H 3.38 -0.08 0.55
Si -3.17 -2.17 2.33
H -1.30 1.51 -0.13
H 0.05 3.00 -3.26
H 1.02 3.30 -1.72
H -0.25 1.52 1.28
C 1.08 0.70 -0.85
H 3.62 -1.61 -0.30
H 1.53 1.50 -0.24
H 1.68 -1.11 -1.79
C 0.51 2.60 -2.37
C -1.80 0.06 1.35
H 2.86 0.18 -1.89
H -4.01 -2.99 1.43
H -4.03 -1.17 3.00
H -0.08 0.61 -2.71
O 0.12 0.01 -0.07
C 2.15 -0.31 -1.22
C -1.86 -1.27 1.38
C -0.79 0.86 0.59
C 2.87 -0.87 -0.00
H 2.17 -1.36 0.67

Rotational constants (GHz): 1.785, 0.457, 0.388